**Bond dissociation enthalpy by substituent (computed, gas phase, 298.15 K, ±1.8 kJ/mol)**

| substituent | molecule | product | bond dissociation enthalpy (kJ/mol) |
| --- | --- | --- | --- |
| 4-nitrophenyl | CP(C)CPc1ccc([N+](=O)[O-])cc1 | CP(C)C[P]c1ccc([N+](=O)[O-])cc1 + [H] | 320.0 |
| 4-methylphenyl | Cc1ccc(PCP(C)C)cc1 | Cc1ccc([P]CP(C)C)cc1 + [H] | 323.7 |
| 4-(trifluoromethyl)phenyl | CP(C)CPc1ccc(C(F)(F)F)cc1 | CP(C)C[P]c1ccc(C(F)(F)F)cc1 + [H] | 324.9 |
| cyclobutyl | CP(C)CPC1CCC1 | CP(C)C[P]C1CCC1 + [H] | 333.4 |
| H | CP(C)CP | CP(C)C[PH] + [H] | 338.4 |
| hydroxymethyl | CP(C)CPCO | CP(C)C[P]CO + [H] | 339.7 |